A relaxed molecule, calculated positions (Å). Atoms in no particular order

C1: at (-3.269, 1.191, 2.180)
O2: at (2.400, 1.465, -0.506)
H3: at (-2.896, -1.298, 1.105)
H4: at (2.127, 0.261, -2.998)
H5: at (-1.639, 1.524, 0.762)
H6: at (-3.155, 2.171, 2.626)
H7: at (1.554, -1.981, -0.443)
S8: at (2.768, 0.098, -0.737)
H9: at (-3.696, 0.422, 2.813)
C10: at (-2.368, 0.796, 1.091)
C11: at (-0.932, -1.140, 0.391)
C12: at (3.000, -0.117, -2.474)
H13: at (3.165, -1.170, -2.681)
H14: at (0.194, 0.720, 0.066)
C15: at (0.232, -0.360, 0.017)
O16: at (-3.727, 1.185, 0.833)
C17: at (-2.082, -0.627, 0.861)
H18: at (3.885, 0.459, -2.733)
H19: at (-0.852, -2.214, 0.285)
O20: at (3.905, -0.470, -0.074)
C21: at (1.384, -0.914, -0.381)

Bonds of each atom but hydrogen, with their lengths:
C1: H6 1.083, H9 1.084, C10 1.468, O16 1.423
O2: S8 1.434
S8: O2 1.434, C12 1.766, O20 1.434, C21 1.751
C10: C1 1.468, H5 1.082, O16 1.437, C17 1.470
C11: C15 1.450, C17 1.344, H19 1.082
C12: H4 1.086, S8 1.766, H13 1.086, H18 1.087
C15: C11 1.450, H14 1.082, C21 1.339
O16: C1 1.423, C10 1.437
C17: H3 1.083, C10 1.470, C11 1.344
O20: S8 1.434
C21: H7 1.082, S8 1.751, C15 1.339

Double bonds: O2=S8, S8=O20, C11=C17, C15=C21

SMILES: CS(=O)(=O)/C=C/C=C\[C@@H]1CO1

Atoms in the order of the SMILES: C12, S8, O20, O2, C21, C15, C11, C17, C10, C1, O16